Reaction energies, computed (gas phase, 298.15 K, machine-learned potential, ±0.6 kcal/mol)

reaction	type	heat of reaction (kcal/mol)	Gibbs energy of reaction (kcal/mol)
NCC1CNC1=O + ClCl → NC(Cl)C1CNC1=O + Cl	chlorination of a saturated carbon	-35.4	-34.5
NCC1CNC1=O + ClCl → NCC1C(=O)NC1Cl + Cl	chlorination of a saturated carbon	-31.8	-31.5
O=C(O)CF + CO → COC(=O)CF + O	esterification with methanol	-5.1	-4.1
O=C(O)CF → CF + O=C=O	loss of carbon dioxide	-9.3	-18.9
C#Cc1cc(OC)no1 + [H][H] → C=Cc1cc(OC)no1	hydrogenation of the C#C bond to C=C	-45.1	-36.2
C#Cc1cc(OC)no1 + C → C#C + COc1cc(C)on1	exchange of groups with methane	2.9	2.5
CN(C)C1NC1C(=O)O + ClCl → CN(C)C1(Cl)NC1C(=O)O + Cl	chlorination of a saturated carbon	-30.8	-30.0
CN(C)C1NC1C(=O)O + ClCl → CN(C)C1NC1(Cl)C(=O)O + Cl	chlorination of a saturated carbon	-26.7	-25.3
C#CCN1C=CNC=C1 + Cl → C#CCN1C=CNCC1Cl	addition of hydrogen chloride to the C=C bond	-17.6	-6.3
C#CCN1C=CNC=C1 + Cl → C#CCN1C=CNC(Cl)C1	addition of hydrogen chloride to the C=C bond	-16.3	-5.3
CC(C)CC(=O)CC=O + C → CC(C)CC=O + CCC=O	exchange of groups with methane	7.1	5.1
CC(C)CC(=O)CC=O + OO → CC(C)CC(=O)CC(=O)O + O	oxidation of the C(=O)-H group with hydrogen peroxide	-89.0	-87.0
N#CC(C#N)CCF + C → CC#N + N#CCCCF	exchange of groups with methane	-6.2	-7.4
N#CC(C#N)CCF + ClCl → N#CC(C#N)C(Cl)CF + Cl	chlorination of a saturated carbon	-25.5	-24.8
CC(CC(=O)O)=NO + CO → COC(=O)CC(C)=NO + O	esterification with methanol	-5.0	-3.7
CC(CC(=O)O)=NO → CC(C)=NO + O=C=O	loss of carbon dioxide	-8.4	-18.9
O=C=CC[N+](=O)[O-] + C → CC=C=O + C[N+](=O)[O-]	exchange of groups with methane	2.8	0.3
O=C=CC[N+](=O)[O-] + C → C=C=O + CC[N+](=O)[O-]	exchange of groups with methane	-0.9	-2.1
C#CCNS(=O)(=O)CO + ClCl → C#CC(Cl)NS(=O)(=O)CO + Cl	chlorination of a saturated carbon	-28.6	-27.6
C#CCNS(=O)(=O)CO + C → C#C + CCNS(=O)(=O)CO	exchange of groups with methane	2.7	2.6
CC(=O)C1=CC1C + Cl → CC(=O)C1(Cl)CC1C	addition of hydrogen chloride to the C=C bond	-40.2	-27.8
CC(=O)C1=CC1C + [H][H] → CC(=O)C1CC1C	hydrogenation of the C=C bond	-56.8	-46.9